## Bond strengths, computed (isolated molecules, 298.15 K, ±0.019 eV)

### O=CCPC1CC1

| bond | radicals formed | bond dissociation enthalpy (eV) |
| --- | --- | --- |
| C-C | formyl radical, [CH]=O + [CH2]PC1CC1 | 3.507 |
| C-P | [CH2]C=O + [PH]C1CC1 | 2.881 |
| C-P | O=CC[PH] + [CH]1CC1 | 3.617 |
| C-H | O=[C]CPC1CC1 + hydrogen atom, [H] | 3.871 |
| C-H | O=C[CH]PC1CC1 + hydrogen atom, [H] | 3.906 |
| P-H | O=CC[P]C1CC1 + hydrogen atom, [H] | 3.523 |
| C-H | O=CCP[C]1CC1 + hydrogen atom, [H] | 4.436 |
| C-H | O=CCPC1[CH]C1 + hydrogen atom, [H] | 4.713 |

### O=CCPO

| bond | radicals formed | bond dissociation enthalpy (eV) |
| --- | --- | --- |
| C-C | formyl radical, [CH]=O + [CH2]PO | 3.514 |
| C-P | [CH2]C=O + O[PH] | 2.858 |
| O-P | O=CC[PH] + hydroxyl radical, [OH] | 4.154 |
| C-H | O=[C]CPO + hydrogen atom, [H] | 3.819 |
| C-H | O=C[CH]PO + hydrogen atom, [H] | 3.797 |
| P-H | O=CC[P]O + hydrogen atom, [H] | 3.282 |
| O-H | [O]PCC=O + hydrogen atom, [H] | 3.589 |

### O=[N+]([O-])PCCCl

| bond | radicals formed | bond dissociation enthalpy (eV) |
| --- | --- | --- |
| C-P | O=[N+]([O-])[PH] + [CH2]CCl | 3.266 |
| C-C | [CH2]P[N+](=O)[O-] + [CH2]Cl | 3.701 |
| C-Cl | [CH2]CP[N+](=O)[O-] + chlorine atom, [Cl] | 3.582 |
| P-H | O=[N+]([O-])[P]CCCl + hydrogen atom, [H] | 3.529 |
| C-H | O=[N+]([O-])P[CH]CCl + hydrogen atom, [H] | 4.220 |
| C-H | O=[N+]([O-])PC[CH]Cl + hydrogen atom, [H] | 4.166 |
| N-P | O=[N+][O-] + [PH]CCCl | 2.022 |

### OB(O)CPS

| bond | radicals formed | bond dissociation enthalpy (eV) |
| --- | --- | --- |
| B-O | hydroxyl radical, [OH] + O[B]CPS | 6.496 |
| C-B | O[B]O + [CH2]PS | 4.431 |
| C-P | [CH2]B(O)O + [PH]S | 2.859 |
| P-S | OB(O)C[PH] + sulfanyl radical, [SH] | 3.043 |
| O-H | [O]B(O)CPS + hydrogen atom, [H] | 4.951 |
| C-H | OB(O)[CH]PS + hydrogen atom, [H] | 3.987 |
| P-H | OB(O)C[P]S + hydrogen atom, [H] | 3.283 |
| S-H | OB(O)CP[S] + hydrogen atom, [H] | 3.215 |